Proton affinities, calculated (gas phase, 298.15 K, ±0.4 kcal/mol):

CC(C)(N)CCl:

ion formed,atom,proton affinity (kcal/mol)
CC(C)([NH3+])CCl,N,219.6

CN(C)C(C)(C)CN:

ion formed,atom,proton affinity (kcal/mol)
C[NH+](C)C(C)(C)CN,N,241.7
CN(C)C(C)(C)C[NH3+],N,231.7